# Heats of reaction (computed, isolated molecules, 298.15 K, machine-learned potential, ±0.03 eV)

| reaction | type | heat of reaction (eV) |
| --- | --- | --- |
| C=CC1CCC1C#CC + hydrogen chloride (Cl) → CC#CC1CCC1C(C)Cl | addition of hydrogen chloride to the C=C bond | -0.812 |
| C=CC1CCC1C#CC + water (O) → CC#CC1CCC1C(C)O | addition of water to the C=C bond | -0.571 |
| C=CC1CCC1C#CC + hydrogen bromide (Br) → CC#CC1CCC1C(C)Br | addition of hydrogen bromide to the C=C bond | -0.904 |
| C=CC1CCC1C#CC + 1,3-butadiene (C=CC=C) → CC#CC1CCC1C1CC=CCC1 | Diels-Alder reaction with 1,3-butadiene | -1.752 |
| C=CC1CCC1C#CC + water (O) → CC#CC1CCC1CCO | addition of water to the C=C bond | -0.451 |
| C=CC1CCC1C#CC + hydrogen ([H][H]) → C=CCCCCC#CC | opening of the four-membered ring with hydrogen | -1.347 |
| C=CC1CCC1C#CC + methane (C) → propyne (C#CC) + C=CC1CCC1C | exchange of groups with methane | 0.260 |
| C=CC1CCC1C#CC + hydrogen chloride (Cl) → CC#CC1CCC1CCCl | addition of hydrogen chloride to the C=C bond | -0.663 |
| COc1ncc(F)cn1 + chlorine (ClCl) → Fc1cnc(OCCl)nc1 + hydrogen chloride (Cl) | chlorination of a saturated carbon | -1.252 |
| COc1ncc(F)cn1 + chlorine (ClCl) → COc1ncc(F)c(Cl)n1 + hydrogen chloride (Cl) | chlorination of the aromatic ring | -1.253 |
| COc1ncc(F)cn1 + nitric acid (O[N+](=O)[O-]) → COc1ncc(F)c([N+](=O)[O-])n1 + water (O) | nitration of the aromatic ring with nitric acid | -0.935 |
| OCC(CCc1ccccn1)c1ccc(F)cc1 + nitric acid (O[N+](=O)[O-]) → O=[N+]([O-])c1cccnc1CCC(CO)c1ccc(F)cc1 + water (O) | nitration of the aromatic ring with nitric acid | -1.126 |
| OCC(CCc1ccccn1)c1ccc(F)cc1 + methane (C) → Cc1ccc(F)cc1 + OCCCCc1ccccn1 | exchange of groups with methane | 0.172 |
| OCC(CCc1ccccn1)c1ccc(F)cc1 → O=CC(CCc1ccccn1)c1ccc(F)cc1 + hydrogen ([H][H]) | loss of hydrogen from the alcohol | 0.760 |
| OCC(CCc1ccccn1)c1ccc(F)cc1 + nitric acid (O[N+](=O)[O-]) → O=[N+]([O-])c1cccc(CCC(CO)c2ccc(F)cc2)n1 + water (O) | nitration of the aromatic ring with nitric acid | -1.271 |
| OCC(CCc1ccccn1)c1ccc(F)cc1 + chlorine (ClCl) → OCC(Cl)(CCc1ccccn1)c1ccc(F)cc1 + hydrogen chloride (Cl) | chlorination of a saturated carbon | -1.330 |
| OCC(CCc1ccccn1)c1ccc(F)cc1 → C=C(CCc1ccccn1)c1ccc(F)cc1 + water (O) | loss of water | 0.273 |
| OCC(CCc1ccccn1)c1ccc(F)cc1 + chlorine (ClCl) → OCC(c1ccc(F)cc1)C(Cl)Cc1ccccn1 + hydrogen chloride (Cl) | chlorination of a saturated carbon | -1.285 |
| OCC(CCc1ccccn1)c1ccc(F)cc1 + chlorine (ClCl) → OCC(CCc1cccc(Cl)n1)c1ccc(F)cc1 + hydrogen chloride (Cl) | chlorination of the aromatic ring | -1.386 |
| CC1CCC(C)C1 + chlorine (ClCl) → CC1CCC(C)C1Cl + hydrogen chloride (Cl) | chlorination of a saturated carbon | -1.429 |
| CC1CCC(C)C1 + chlorine (ClCl) → CC1CC(C)C(Cl)C1 + hydrogen chloride (Cl) | chlorination of a saturated carbon | -1.388 |